Bond strengths of C#CC1CCC1CO (calculated, gas phase, 298.15 K, machine-learned potential, ±0.5 kcal/mol):

bond,radicals formed,bond dissociation enthalpy (kcal/mol)
C-H,[C]#CC1CCC1CO + [H],132.5
C-C,[C]#C + OCC1[CH]CC1,127.4
O-H,C#CC1CCC1C[O] + [H],105.1
C-H,C#CC1[CH]CC1CO + [H],100.7
C-H,C#CC1C[CH]C1CO + [H],100.1
C-H,C#CC1CC[C]1CO + [H],99.8
C-H,C#CC1CCC1[CH]O + [H],94.1
C-O,C#CC1CCC1[CH2] + [OH],93.9
C-C,C#CC1[CH]CC1 + [CH2]O,89.8
C-H,C#C[C]1CCC1CO + [H],88.4